# Proton affinities, computed (gas phase, 298.15 K, machine-learned potential, ±0.5 kcal/mol)

## C=CCC(O)=CC(=O)CN(C)C

ion formed	atom	proton affinity (kcal/mol)
C=CCC(O)=CC(=O)C[NH+](C)C	N	233.0

## C=CCCC(=O)C=C(O)C1CO1

ion formed	atom	proton affinity (kcal/mol)
C=CCCC(=[OH+])C=C(O)C1CO1	O	210.7
C=CCCC(=O)C=C(O)C1C[OH+]1	O	192.9

## C=CCCC(=O)C=C(O)[N+](=O)[O-]

ion formed	atom	proton affinity (kcal/mol)
C=CCCC(=[OH+])C=C(O)[N+](=O)[O-]	O	201.0